Reaction energies, calculated (isolated molecules, 298.15 K, machine-learned potential, ±2 kJ/mol)

| reaction | ΔH (kJ/mol) | Gibbs energy of reaction (kJ/mol) | log10 K |
| --- | --- | --- | --- |
| COCCOC(C)=S + chlorine, ClCl → CC(=S)OCCOCCl + hydrogen chloride, Cl | -133.5 | -129.4 | 22.7 |
| COCCOC(C)=S + methane, C → CCOC + COC(C)=S | 16.3 | 8.1 | -1.4 |
| COCCOC(C)=S + methane, C → ethane, CC + COCCOC=S | 37.5 | 35.8 | -6.3 |
| COCCOC(C)=S + chlorine, ClCl → COCCOC(=S)CCl + hydrogen chloride, Cl | -101.2 | -98.1 | 17.2 |
| COCOC(C)=S + chlorine, ClCl → COC(Cl)OC(C)=S + hydrogen chloride, Cl | -128.6 | -125.0 | 21.9 |
| COCOC(C)=S + chlorine, ClCl → COCOC(=S)CCl + hydrogen chloride, Cl | -101.9 | -99.0 | 17.4 |
| COCOC(C)=S + methane, C → ethane, CC + COCOC=S | 37.9 | 36.3 | -6.4 |
| CS(=O)CC(=S)OCN + chlorine, ClCl → CS(=O)C(Cl)C(=S)OCN + hydrogen chloride, Cl | -104.9 | -102.4 | 17.9 |
| CS(=O)CC(=S)OCN + chlorine, ClCl → CS(=O)CC(=S)OC(N)Cl + hydrogen chloride, Cl | -120.0 | -116.7 | 20.4 |
| CS(=O)CC(=S)OCN + methane, C → CC(=S)OCN + dimethyl sulfoxide, CS(C)=O | 3.5 | -7.5 | 1.3 |
| CS(=O)CC(=S)OCN + methane, C → CCS(C)=O + NCOC=S | 26.7 | 17.1 | -3.0 |
| CSCC(=S)OCBr + chlorine, ClCl → CSCC(=S)OC(Cl)Br + hydrogen chloride, Cl | -103.3 | -100.5 | 17.6 |
| CSCC(=S)OCBr + hydrogen chloride, Cl → CSCC(=S)OCCl + hydrogen bromide, Br | 7.4 | 6.6 | -1.2 |
| CSCC(=S)OCBr + ammonia, N → CSCC(=S)OCN + hydrogen bromide, Br | -20.0 | -17.7 | 3.1 |
| CSCC(=S)OCBr + methane, C → CC(=S)OCBr + dimethyl sulfide, CSC | 11.2 | 1.0 | -0.2 |
| CSCOC(=S)CC#N + methane, C → acetonitrile, CC#N + CSCOC(C)=S | -8.3 | -15.7 | 2.8 |
| CSCOC(=S)CC#N + hydrogen peroxide, OO → CS(=O)COC(=S)CC#N + water, O | -200.2 | -194.0 | 34.0 |
| CSCOC(=S)CC#N + chlorine, ClCl → CSCOC(=S)C(Cl)C#N + hydrogen chloride, Cl | -87.5 | -84.7 | 14.8 |
| CSCOC(=S)CC#N + chlorine, ClCl → N#CCC(=S)OCSCCl + hydrogen chloride, Cl | -110.3 | -106.2 | 18.6 |
| CSCOC(C)=S + hydrogen peroxide, OO → CC(=S)OCS(C)=O + water, O | -204.1 | -197.0 | 34.5 |
| CSCOC(C)=S + chlorine, ClCl → CSC(Cl)OC(C)=S + hydrogen chloride, Cl | -114.6 | -111.2 | 19.5 |
| CSCOC(C)=S + methane, C → ethane, CC + CSCOC=S | 37.9 | 36.3 | -6.4 |
| CSCOC(C)=S + chlorine, ClCl → CSCOC(=S)CCl + hydrogen chloride, Cl | -100.7 | -97.8 | 17.1 |